Relaxed molecules, calculated positions (bohr). Atoms in no particular order

Positions:
F1 -1.192 -3.652 2.178
H2 4.390 0.643 1.301
H3 -4.448 -2.979 0.372
H4 -2.997 0.752 -1.764
O5 2.777 -0.175 1.253
B6 1.037 0.952 -0.276
C7 -1.655 -0.184 -0.538
H8 3.155 3.786 -1.467
C9 -2.557 -2.236 0.595
O10 1.492 3.094 -1.652

Bonds of each atom but hydrogen, with their lengths:
F1: C9 2.525
O5: H2 1.809, B6 2.576
B6: O5 2.576, C7 2.934, O10 2.586
C7: H4 2.045, B6 2.934, C9 2.512
C9: F1 2.525, H3 2.044, C7 2.512
O10: B6 2.586, H8 1.811

Double bond: C7=C9

SMILES: OB(O)/C=C\F

Atoms in the order of the SMILES: O10, B6, O5, C7, C9, F1

Positions:
H1 1.323 -0.780 1.842
H2 -1.928 -3.839 0.122
H3 -2.231 -1.888 -2.552
H4 4.149 -2.513 -5.189
H5 2.516 -4.669 -0.864
C6 2.891 -1.838 -3.719
H7 -1.734 -1.599 5.841
H8 3.823 1.939 -4.426
P9 -2.613 1.324 2.420
C10 -5.382 1.096 0.331
C11 2.717 0.640 -3.284
C12 1.142 1.815 -1.225
C13 -0.926 -2.483 -1.065
H14 1.644 4.547 1.742
H15 -5.083 2.241 -1.356
H16 0.728 -5.231 -3.590
C17 1.350 -3.745 -2.299
H18 6.054 1.567 0.254
H19 -3.857 -3.013 3.661
C20 -0.111 -0.182 0.474
H21 -5.805 -0.838 -0.238
H22 -0.327 2.970 -2.129
H23 3.456 5.133 -0.994
H24 -4.934 -0.687 5.807
N25 4.849 2.295 1.549
C26 -3.354 -1.259 4.617
C27 2.795 3.648 0.292
H28 5.857 3.491 2.646
H29 -7.013 1.865 1.325

Bonds of each atom but hydrogen, with their lengths:
C6: H4 2.049, C11 2.522, C17 2.833
P9: C10 3.476, C20 3.509, C26 3.471
C10: P9 3.476, H15 2.061, H21 2.060, H29 2.059
C11: C6 2.522, H8 2.053, C12 2.846
C12: C11 2.846, C20 2.906, H22 2.076, C27 2.897
C13: H2 2.062, H3 2.066, C17 2.880, C20 2.886
C17: H5 2.067, C6 2.833, C13 2.880, H16 2.064
C20: H1 2.070, P9 3.509, C12 2.906, C13 2.886
N25: H18 1.913, C27 2.762, H28 1.910
C26: H7 2.059, P9 3.471, H19 2.060, H24 2.059
C27: C12 2.897, H14 2.058, H23 2.073, N25 2.762

Double bond: C6=C11

SMILES: CP(C)[C@H]1CCC=C[C@@H]1CN

Atoms in the order of the SMILES: C26, P9, C10, C20, C13, C17, C6, C11, C12, C27, N25

Positions:
C1 1.548 1.779 -3.928
C2 -1.749 -3.232 4.155
C3 -1.068 1.399 3.747
H4 0.972 1.901 -7.946
O5 -2.381 -7.332 4.422
H6 -0.866 -3.715 2.369
C7 2.640 3.236 -2.026
H8 3.691 3.529 -6.902
C9 -1.346 0.071 -0.813
H10 2.634 4.268 1.889
H11 -2.453 -0.412 6.986
C12 1.766 3.110 0.445
H13 -1.049 3.190 4.741
H14 4.186 4.494 -2.485
N15 -2.691 -4.967 5.559
H16 3.666 0.202 -7.005
H17 -1.395 -0.888 -4.737
C18 -0.474 0.216 -3.282
C19 2.521 1.865 -6.592
H20 -2.961 -1.106 -0.382
C21 -0.211 1.490 1.108
H22 -3.155 -8.449 5.621
C23 -1.818 -0.648 5.056

Bonds of each atom but hydrogen, with their lengths:
C1: C7 2.633, C18 2.636, C19 2.837
C2: H6 2.050, N15 2.423, C23 2.737
C3: H13 2.048, C21 2.776, C23 2.543
O5: N15 2.642, H22 1.812
C7: C1 2.633, C12 2.624, H14 2.045
C9: C18 2.622, H20 2.044, C21 2.644
C12: C7 2.624, H10 2.044, C21 2.641
N15: C2 2.423, O5 2.642
C18: C1 2.636, C9 2.622, H17 2.046
C19: C1 2.837, H4 2.058, H8 2.058, H16 2.061
C21: C3 2.776, C9 2.644, C12 2.641
C23: C2 2.737, C3 2.543, H11 2.045

Double bonds: C2=N15, C3=C23
Aromatic bonds: C1:C7, C1:C18, C7:C12, C9:C18, C9:C21, C12:C21

SMILES: Cc1ccc(/C=C\C=N\O)cc1

Atoms in the order of the SMILES: C19, C1, C7, C12, C21, C3, C23, C2, N15, O5, C9, C18

Positions:
C1 1.357 3.829 -2.634
H2 2.224 -6.972 -0.518
C3 -5.947 -0.676 0.164
H4 -7.543 -0.595 -1.100
C5 -6.103 -1.508 2.601
H6 4.327 -4.940 1.076
S7 -3.219 -1.399 4.057
H8 1.212 6.787 0.096
C9 1.033 0.392 1.540
C10 -3.451 0.059 -0.519
H11 4.549 -0.362 -0.228
C12 1.457 3.221 2.045
H13 3.254 -3.445 -3.350
H14 2.859 0.873 -4.786
C15 2.558 -0.392 -0.813
H16 1.072 -4.904 1.810
H17 3.486 3.521 2.297
C18 2.015 -3.075 -1.741
H19 1.186 5.048 -4.272
H20 0.080 -3.183 -2.446
H21 1.802 -0.647 3.151
H22 -7.741 -2.179 3.600
C23 2.431 -5.084 0.274
H24 -1.543 4.978 -0.095
C25 0.520 4.855 -0.131
H26 -2.936 0.762 -2.363
C27 2.267 1.495 -2.925
H28 0.527 3.763 3.803
C29 -1.740 -0.225 1.404

Bonds of each atom but hydrogen, with their lengths:
C1: H19 2.049, C25 2.832, C27 2.522
C3: H4 2.038, C5 2.580, C10 2.690
C5: C3 2.580, S7 3.233, H22 2.033
S7: C5 3.233, C29 3.256
C9: C12 2.905, C15 2.912, H21 2.065, C29 2.844
C10: C3 2.690, H26 2.040, C29 2.590
C12: C9 2.905, H17 2.066, C25 2.878, H28 2.061
C15: C9 2.912, H11 2.075, C18 2.890, C27 2.847
C18: H13 2.064, C15 2.890, H20 2.062, C23 2.876
C23: H2 2.058, H6 2.064, H16 2.059, C18 2.876
C25: C1 2.832, H8 2.065, C12 2.878, H24 2.067
C27: C1 2.522, H14 2.050, C15 2.847
C29: S7 3.256, C9 2.844, C10 2.590

Double bond: C1=C27
Aromatic bonds: C3:C5, C3:C10, C5:S7, S7:C29, C10:C29

SMILES: CC[C@H]1C=CCC[C@H]1c1cccs1

Atoms in the order of the SMILES: C23, C18, C15, C27, C1, C25, C12, C9, C29, C10, C3, C5, S7